# Enthalpies of isomers (calculated, gas phase, 298.15 K)

## C20H24N2 (±0.9 kcal/mol)

isomer: relative enthalpy (kcal/mol)
c1ccc2c3c(ccc2c1)CC[C@@H](/N=N/C1CCCCC1)C3: 0.0
C[C@@H](c1ccccc1)c1ccccc1/C=C/N1CCCNC1: 7.4
Cc1ccc(C#CCC(C)(C)Cc2ccc(N)cc2N)cc1: 12.9

## C15H27NOS2 (±0.3 kcal/mol)

O[C@@H]([C@@H]1CS[C@@H]2CCS[C@H]2C1)[C@@H]1CCCCCCN1: 0.0
O[C@@H]([C@@H]1CS[C@@H]2CCS[C@@H]2C1)[C@H]1CCCCCCN1: 2.4
O[C@@H]([C@@H]1CS[C@H]2CCS[C@H]2C1)[C@@H]1CCCCCCN1: 3.1
O[C@@H]([C@@H]1CS[C@@H]2CCS[C@H]2C1)[C@H]1CCCCCCN1: 3.4

## C5H5FO (±0.17 kcal/mol)

C#C[C@@H](O)/C=C/F: 0.0
C#C[C@@H](O)/C=C\F: 0.8

## C12H16ClF2N3O (±0.8 kcal/mol)

O=C[C@@H]1CCC[C@](F)([C@@H](F)Cn2cnnc2Cl)CC1: 0.0
C[C@@]1(Cl)CCCCC[C@H]1Oc1nncc(C(F)F)n1: 0.1

## C4H4BrNO3 (±0.19 kcal/mol)

O=C(O)CC(=O)/N=C\Br: 0.0
O=C(O)CC(=O)/N=C/Br: 0.4

## C12H17NS (±0.2 kcal/mol)

CS/C=C/N(C)CCc1ccccc1: 0.0
CS/C=C\N(C)CCc1ccccc1: 2.7

## C9H10BN3O4 (±0.7 kcal/mol)

N#Cc1nccc(O[C@@H]2NCCO2)c1B(O)O: 0.0
COc1cc(OC)c2nncnc2c1B(O)O: 18.7

## C12H16NO2P (±0.3 kcal/mol)

CP(C)[C@@H]1CC[C@H]1c1ccc([N+](=O)[O-])cc1: 0.0
CP(C)[C@@H]1CC[C@@H]1c1ccc([N+](=O)[O-])cc1: 0.6